# Dissociation curves, calculated (gas phase, molecules kept rigid in the shapes that they have in contact, zero with the same shapes far apart, from a machine-learned potential, ±0.004 eV)

## CNC and C#N, N···H

distance (Å): energy (eV)
1.61: -0.156
1.81: -0.299
2.01: -0.331
2.21: -0.313
2.41: -0.276
2.71: -0.215
3.01: -0.163
3.51: -0.103
4.01: -0.068
5.01: -0.033
6.01: -0.018
8.01: -0.007

## O=C(Br)[C@@H]1CO1 and CBr, Br···Br

3.72: -0.141
3.92: -0.183
4.12: -0.193
4.32: -0.186
4.52: -0.171
4.82: -0.144
5.12: -0.118
5.62: -0.082
6.12: -0.057
7.12: -0.028
8.12: -0.015
10.12: -0.006

## BrC[C@@H]1CO1 and CC=O, O···C

2.43: -0.179
2.63: -0.281
2.83: -0.306
3.03: -0.292
3.23: -0.262
3.53: -0.211
3.83: -0.165
4.33: -0.108
4.83: -0.072
5.83: -0.036
6.83: -0.021
8.83: -0.009

## C1=CC1[C@@H]1CO1 and Cl, O···H

1.34: -0.092
1.54: -0.307
1.74: -0.353
1.94: -0.329
2.14: -0.281
2.44: -0.207
2.74: -0.148
3.24: -0.085
3.74: -0.052
4.74: -0.022
5.74: -0.011
7.74: -0.004

## C=CC[P@@H]CCl and CF, Cl···C

3.22: -0.079
3.42: -0.142
3.62: -0.156
3.82: -0.148
4.02: -0.132
4.32: -0.105
4.62: -0.082
5.12: -0.053
5.62: -0.034
6.62: -0.017
7.62: -0.009
9.62: -0.003

## CCS and Nc1ccccc1, S···H

2.31: -0.120
2.51: -0.198
2.71: -0.216
2.91: -0.205
3.11: -0.183
3.41: -0.144
3.71: -0.110
4.21: -0.069
4.71: -0.044
5.71: -0.019
6.71: -0.010
8.71: -0.003